Calculated bonds broken and formed (gas phase, 298.15 K, bond dissociation enthalpies in kJ/mol, ±1.8 kJ/mol):

C[SiH2]CC(C)=O + ClCl -> Cl + CC(=O)C[SiH2]CCl: ΔH -100.9 kJ/mol
  broken: H-C in C[SiH2]CC(C)=O 424.3, Cl-Cl in ClCl 242.0
  formed: H-Cl in Cl 431.1, C-Cl in CC(=O)C[SiH2]CCl 336.1

C[SiH2]CCO + OO -> OCCO + C[SiH2]O: ΔH -355.7 kJ/mol
  broken: C-Si in C[SiH2]CCO 367.8, O-O in OO 209.5
  formed: C-O in OCCO 400.5, Si-O in C[SiH2]O 532.5

C[SiH2]CCl + C -> CC + [SiH3]CCl: ΔH 55.9 kJ/mol
  broken: C-Si in C[SiH2]CCl 380.2, C-H in C 438.0
  formed: C-C in CC 376.5, Si-H in [SiH3]CCl 385.8

C[SiH2]CO + ClCl -> OCCl + C[SiH2]Cl: ΔH -243.5 kJ/mol
  broken: C-Si in C[SiH2]CO 335.1, Cl-Cl in ClCl 242.0
  formed: C-Cl in OCCl 348.1, Si-Cl in C[SiH2]Cl 472.5

C[SiH2]N + [H][H] -> N + C[SiH3]: ΔH 41.9 kJ/mol
  broken: N-Si in C[SiH2]N 443.0, H-H in [H][H] 435.4
  formed: N-H in N 448.6, Si-H in C[SiH3] 387.9

C[SiH2]O + Br -> O[SiH2]CBr + [H][H]: ΔH 65.9 kJ/mol
  broken: C-H in C[SiH2]O 423.9, Br-H in Br 364.7
  formed: C-Br in O[SiH2]CBr 287.3, H-H in [H][H] 435.4

C[SiH2]c1ccc(C)cc1 + [H][H] -> C[SiH3] + Cc1ccccc1: ΔH -5.4 kJ/mol
  broken: Si-C in C[SiH2]c1ccc(C)cc1 419.5, H-H in [H][H] 435.4
  formed: Si-H in C[SiH3] 387.9, C-H in Cc1ccccc1 472.4